Molecules in contact (calculated, gas phase, best geometry found, against the relaxed molecules far apart, ±0.004 eV):

| pair | energy gained on contact (eV) |
| --- | --- |
| NCCCCCl with ethane (CC) | 0.089 |
| OC(O)CCF with benzene (c1ccccc1) | 0.143 |
| C#CC/C=C/Cl with bromomethane (CBr) | 0.166 |
| benzonitrile (N#Cc1ccccc1) with ethylene glycol (OCCO) | 0.245 |
| CC(=O)NCCl with fluoromethane (CF) | 0.293 |
| c1cn[nH]c1 with ethanol (CCO) | 0.390 |

24
NCCCCCl and CC, energy gained on contact 0.089 eV
N 2.381 -0.747 0.091
C 1.864 -1.337 -1.144
C 0.444 -0.865 -1.414
C -0.531 -1.291 -0.323
C -1.935 -0.824 -0.632
Cl -3.083 -1.341 0.639
H 3.376 -0.907 0.167
H 1.960 -1.187 0.898
H 2.508 -1.008 -1.960
H 1.884 -2.433 -1.140
H 0.116 -1.268 -2.375
H 0.448 0.224 -1.496
H -0.529 -2.379 -0.220
H -0.231 -0.870 0.637
H -2.302 -1.239 -1.567
H -1.991 0.261 -0.677
C -1.026 1.992 1.884
C -0.067 2.306 0.744
H -1.789 2.764 1.983
H -1.541 1.043 1.730
H -0.498 1.928 2.835
H 0.706 1.545 0.645
H 0.430 3.262 0.904
H -0.596 2.371 -0.208

25
OC(O)CCF and c1ccccc1, energy gained on contact 0.143 eV
O -0.204 -1.474 2.841
C -0.224 -0.081 3.069
O 0.823 0.315 3.908
C -0.194 0.587 1.706
C 0.975 0.163 0.853
F 2.176 0.558 1.470
H -0.122 -1.895 3.700
H -1.134 0.195 3.605
H 1.628 0.338 3.381
H -1.105 0.324 1.168
H -0.183 1.668 1.845
H 1.018 -0.917 0.744
H 0.947 0.636 -0.125
C 0.846 0.165 -3.000
C 0.494 -1.107 -2.557
C -0.718 -1.306 -1.904
C -1.579 -0.234 -1.695
C -1.228 1.038 -2.136
C -0.015 1.237 -2.788
H 1.788 0.319 -3.506
H 1.164 -1.939 -2.720
H -0.990 -2.293 -1.558
H -2.523 -0.390 -1.191
H -1.898 1.871 -1.975
H 0.258 2.225 -3.133

16
C#CC/C=C/Cl and CBr, energy gained on contact 0.166 eV
C 2.356 -0.513 1.189
C 1.526 -0.975 0.447
C 0.507 -1.511 -0.452
C -0.040 -0.511 -1.433
C 0.403 0.735 -1.540
Cl -0.285 1.865 -2.650
H 3.093 -0.122 1.846
H 0.920 -2.364 -0.996
H -0.323 -1.899 0.143
H -0.854 -0.848 -2.060
H 1.207 1.138 -0.943
C -1.580 1.145 1.327
Br -2.807 -0.309 0.960
H -1.572 1.790 0.457
H -0.602 0.714 1.503
H -1.949 1.664 2.203